# Conformers (computed, isolated molecules, atoms numbered as in the SMILES, hydrogens last, machine-learned potential, ±0.4 kJ/mol)

## C[C@@H](CCN)OC(=O)CCO

conformer  shape                                                                                                                     energy above the lowest (kJ/mol)
1          C1-C2-C3-C4 -179°; C2-C3-C4-N5 62°; C3-C4-N5-H20 -67°; C1-C2-O6-C7 136°; C2-O6-C7-O8 1°; hydrogen bond N5-H···O8 2.27 Å   0.0
2          C1-C2-C3-C4 59°; C2-C3-C4-N5 176°; C3-C4-N5-H20 60°; C1-C2-O6-C7 156°; C2-O6-C7-O8 2°; hydrogen bond O11-H···O8 2.12 Å    0.4
3          C1-C2-C3-C4 -73°; C2-C3-C4-N5 76°; C3-C4-N5-H20 -179°; C1-C2-O6-C7 83°; C2-O6-C7-O8 3°; hydrogen bond O11-H···O8 2.10 Å   1.6
4          C1-C2-C3-C4 -60°; C2-C3-C4-N5 -62°; C3-C4-N5-H20 69°; C1-C2-O6-C7 152°; C2-O6-C7-O8 -3°; hydrogen bond O11-H···O8 2.12 Å  1.9
5          C1-C2-C3-C4 -61°; C2-C3-C4-N5 -54°; C3-C4-N5-H20 -177°; C1-C2-O6-C7 156°; C2-O6-C7-O8 0°                                  7.1

## O=C[C@@H]1CCN(Cc2ccccc2)C1

conformer  shape                                                   energy above the lowest (kJ/mol)
1          O1-C2-C3-C4 -19°; C5-N6-C7-C8 -176°; N6-C7-C8-C9 -128°  0.0
2          O1-C2-C3-C4 -113°; C5-N6-C7-C8 -66°; N6-C7-C8-C9 -56°   1.9
3          O1-C2-C3-C4 -3°; C5-N6-C7-C8 177°; N6-C7-C8-C9 -59°     3.3
4          O1-C2-C3-C4 -128°; C5-N6-C7-C8 66°; N6-C7-C8-C9 -126°   3.6
5          O1-C2-C3-C4 -3°; C5-N6-C7-C8 66°; N6-C7-C8-C9 60°       4.1

## FC/C=C\[C@@H]1C[C@@H]1c1ccc(F)cc1

conformer  shape                                                   energy above the lowest (kJ/mol)
1          F1-C2-C3-C4 -118°; C3-C4-C5-C6 -147°; C6-C7-C8-C9 39°   0.0
2          F1-C2-C3-C4 -77°; C3-C4-C5-C6 -157°; C6-C7-C8-C9 -140°  1.4
3          F1-C2-C3-C4 -4°; C3-C4-C5-C6 -149°; C6-C7-C8-C9 36°     4.5
4          F1-C2-C3-C4 131°; C3-C4-C5-C6 133°; C6-C7-C8-C9 158°    4.7

## C1CC[C@@H]2CCN[C@@H]2CSC1

conformer  shape                    energy above the lowest (kJ/mol)
1          differs in other angles  0.0
2          differs in other angles  1.7
3          differs in other angles  8.3
4          differs in other angles  9.4
5          differs in other angles  15.3

## C1CC[C@@H]2CCN[C@H]2CSC1

conformer  shape                    energy above the lowest (kJ/mol)
1          differs in other angles  0.0
2          differs in other angles  1.7
3          differs in other angles  3.0
4          differs in other angles  6.3

## COC(=O)c1cc2ccc(C(F)(F)F)cc2o1

conformer  shape                                                 energy above the lowest (kJ/mol)
1          C1-O2-C3-O4 0°; O2-C3-C5-C6 180°; C9-C10-C11-F12 33°  0.0
2          C1-O2-C3-O4 0°; O2-C3-C5-C6 1°; C9-C10-C11-F12 -178°  0.4